Relaxed molecules: computed positions (Å); atoms in no particular order

Positions:
H1 -1.15 2.14 0.21
O2 2.26 -1.53 0.39
H3 1.37 -0.37 -1.60
O4 0.30 -2.45 0.42
C5 -1.14 1.11 0.59
H6 -1.54 1.13 1.61
H7 0.69 1.38 2.44
H8 -3.03 0.59 -0.26
C9 1.04 -1.41 -1.56
N10 1.19 -1.83 -0.11
O11 0.17 0.60 0.59
C12 -2.01 0.22 -0.27
H13 -1.99 -0.81 0.09
S14 -1.46 0.21 -2.01
H15 1.11 2.40 1.04
S16 -0.59 -1.61 -2.25
H17 1.74 -2.05 -2.10
H18 2.01 0.90 1.36
C19 1.04 1.37 1.41

Bonds of each atom but hydrogen, with their lengths:
O2: N10 1.22
O4: N10 1.21
C5: H1 1.10, H6 1.10, O11 1.41, C12 1.51
C9: H3 1.09, N10 1.52, S16 1.78, H17 1.09
N10: O2 1.22, O4 1.21, C9 1.52
O11: C5 1.41, C19 1.42
C12: C5 1.51, H8 1.09, H13 1.09, S14 1.82
S14: C12 1.82, S16 2.03
S16: C9 1.78, S14 2.03
C19: H7 1.09, O11 1.42, H15 1.10, H18 1.08

Double bond: O2=N10

SMILES: COCCSSC[N+](=O)[O-]

Atoms in the order of the SMILES: C19, O11, C5, C12, S14, S16, C9, N10, O2, O4


Positions:
C1 1.47 -0.68 0.52
C2 -0.90 1.21 -0.48
H3 -0.24 0.64 -1.15
H4 -1.89 1.24 -0.93
H5 -1.75 -1.12 -1.34
H6 -1.84 -1.36 1.71
S7 0.62 0.33 1.67
C8 2.69 -0.35 0.09
H9 0.99 -1.61 0.23
C10 -1.01 0.47 0.84
H11 -2.38 -2.53 -0.33
S12 3.73 -1.33 -0.94
N13 -0.46 2.58 -0.24
H14 3.14 0.59 0.37
C15 -1.93 -1.54 -0.37
H16 -1.57 1.09 1.54
H17 -0.38 3.08 -1.11
C18 -1.64 -0.89 0.76
H19 0.46 2.57 0.19
H20 2.90 -2.38 -1.03

Bonds of each atom but hydrogen, with their lengths:
C1: S7 1.75, C8 1.33, H9 1.09
C2: H3 1.10, H4 1.09, C10 1.52, N13 1.46
S7: C1 1.75, C10 1.83
C8: C1 1.33, S12 1.76, H14 1.08
C10: C2 1.52, S7 1.83, H16 1.09, C18 1.50
S12: C8 1.76, H20 1.34
N13: C2 1.46, H17 1.01, H19 1.02
C15: H5 1.07, H11 1.09, C18 1.34
C18: H6 1.08, C10 1.50, C15 1.34

Double bonds: C1=C8, C15=C18

SMILES: C=C[C@H](CN)S/C=C/S

Atoms in the order of the SMILES: C15, C18, C10, C2, N13, S7, C1, C8, S12